## Bond dissociation enthalpies, calculated (isolated molecules, 298.15 K, ±0.5 kcal/mol)

### NCCC(O)(O)C=O

bond: radicals formed; bond dissociation enthalpy (kcal/mol)
- O-H: NCCC([O])(O)C=O + [H] (hydrogen atom); 104.6
- C-H: NC[CH]C(O)(O)C=O + [H] (hydrogen atom); 101.3
- N-H: [NH]CCC(O)(O)C=O + [H] (hydrogen atom); 100.6
- C-H: N[CH]CC(O)(O)C=O + [H] (hydrogen atom); 93.5
- C-H: NCCC(O)(O)[C]=O + [H] (hydrogen atom); 90.0
- C-N: [NH2] (amino radical) + [CH2]CC(O)(O)C=O; 88.8
- C-C: [CH2]N + [CH2]C(O)(O)C=O; 87.5
- C-O: NCC[C](O)C=O + [OH] (hydroxyl radical); 82.7
- C-C: NCC[C](O)O + [CH]=O (formyl radical); 78.3
- C-C: [CH2]CN + O=C[C](O)O; 73.1

### ON=CC1CCOCC1

- C-H: ON=[C]C1CCOCC1 + [H] (hydrogen atom); 104.2
- C-H: ON=CC1[CH]COCC1 + [H] (hydrogen atom); 101.3
- C-C: [CH]=NO + [CH]1CCOCC1; 96.3
- C-H: ON=CC1C[CH]OCC1 + [H] (hydrogen atom); 96.2
- O-H: [O]N=CC1CCOCC1 + [H] (hydrogen atom); 84.5
- C-H: ON=C[C]1CCOCC1 + [H] (hydrogen atom); 83.0
- N-O: [OH] (hydroxyl radical) + [N]=CC1CCOCC1; 61.6

### CC1CCC(F)CN1

- C-F: CC1CC[CH]CN1 + [F] (fluorine atom); 116.2
- C-H: [CH2]C1CCC(F)CN1 + [H] (hydrogen atom); 102.1
- C-H: CC1[CH]CC(F)CN1 + [H] (hydrogen atom); 100.2
- C-H: CC1CC[C](F)CN1 + [H] (hydrogen atom); 99.8
- C-H: CC1C[CH]C(F)CN1 + [H] (hydrogen atom); 99.8
- N-H: CC1CCC(F)C[N]1 + [H] (hydrogen atom); 96.4
- C-H: C[C]1CCC(F)CN1 + [H] (hydrogen atom); 91.7
- C-H: CC1CCC(F)[CH]N1 + [H] (hydrogen atom); 90.7
- C-C: [CH3] (methyl radical) + FC1CC[CH]NC1; 84.2

### C=CCC1CCN=N1

- C-H: [CH]=CCC1CCN=N1 + [H] (hydrogen atom); 111.0
- C-H: C=[C]CC1CCN=N1 + [H] (hydrogen atom); 108.1
- C-C: [CH]=C (vinyl radical) + [CH2]C1CCN=N1; 101.1
- C-H: C=CCC1[CH]CN=N1 + [H] (hydrogen atom); 98.7
- C-H: C=C[CH]C1CCN=N1 + [H] (hydrogen atom); 86.7
- C-H: C=CCC1C[CH]N=N1 + [H] (hydrogen atom); 85.8
- C-H: C=CC[C]1CCN=N1 + [H] (hydrogen atom); 83.4
- C-C: [CH2]C=C (allyl radical) + [CH]1CCN=N1; 62.1

### C#CCC(O)CSC

- C-H: [C]#CCC(O)CSC + [H] (hydrogen atom); 133.3
- C-C: [C]#C + [CH2]C(O)CSC; 126.5
- O-H: C#CCC([O])CSC + [H] (hydrogen atom); 107.2
- C-O: C#CC[CH]CSC + [OH] (hydroxyl radical); 97.4
- C-H: C#CCC(O)[CH]SC + [H] (hydrogen atom); 95.1
- C-H: C#CCC(O)CS[CH2] + [H] (hydrogen atom); 94.5
- C-H: C#CC[C](O)CSC + [H] (hydrogen atom); 93.8
- C-H: C#C[CH]C(O)CSC + [H] (hydrogen atom); 90.3
- C-C: C#CC[CH]O + [CH2]SC; 81.3
- C-S: C#CCC([CH2])O + C[S]; 75.2
- C-C: C#C[CH2] + CSC[CH]O; 75.0
- C-S: C#CCC(O)C[S] + [CH3] (methyl radical); 74.0

### C=CNC(C=C)COC

- C-H: [CH]=CNC(C=C)COC + [H] (hydrogen atom); 113.0
- C-H: [CH]=CC(COC)NC=C + [H] (hydrogen atom); 111.3
- C-H: C=[C]C(COC)NC=C + [H] (hydrogen atom); 108.9
- C-H: C=[C]NC(C=C)COC + [H] (hydrogen atom); 107.4
- C-N: [CH]=C (vinyl radical) + C=CC([NH])COC; 100.4
- C-H: [CH2]OCC(C=C)NC=C + [H] (hydrogen atom); 98.2
- C-H: C=CNC([CH]OC)C=C + [H] (hydrogen atom); 96.5
- C-C: C=CN[CH]COC + [CH]=C (vinyl radical); 92.0
- N-H: C=C[N]C(C=C)COC + [H] (hydrogen atom); 88.5
- C-O: [CH2]C(C=C)NC=C + C[O] (methoxy radical); 87.8
- C-O: C=CNC(C=C)C[O] + [CH3] (methyl radical); 84.2
- C-H: C=CN[C](C=C)COC + [H] (hydrogen atom); 80.9
- C-C: C=C[CH]NC=C + [CH2]OC; 65.6
- C-N: C=C[NH] + C=C[CH]COC; 59.6